## Geometry and vibrations, calculated (isolated molecules, Å, at the energy minimum)

### CSc1cc(CCC[C@H](C)c2ccccc2)ccc1[P@@](C)CN, C20H28NPS

51
C20H28NPS
C -0.280 -1.664 -2.946
S -2.000 -1.568 -2.399
C -1.773 -0.670 -0.881
C -1.864 0.721 -0.910
C -1.657 1.483 0.238
C -1.604 2.986 0.194
C -0.150 3.472 0.270
C 0.657 3.133 -0.984
C 2.139 2.868 -0.705
C 2.922 2.760 -2.012
C 2.316 1.625 0.141
C 2.922 1.688 1.394
C 3.082 0.546 2.174
C 2.634 -0.684 1.707
C 2.027 -0.763 0.457
C 1.871 0.381 -0.315
C -1.398 0.810 1.430
C -1.325 -0.575 1.472
C -1.500 -1.347 0.319
P -1.243 -3.159 0.286
C -0.881 -3.534 2.044
C -3.000 -3.740 0.240
N -2.987 -5.204 0.211
H -0.278 -2.234 -3.873
H 0.117 -0.669 -3.135
H 0.318 -2.184 -2.200
H -2.082 1.208 -1.852
H -2.168 3.396 1.033
H -2.073 3.351 -0.722
H -0.130 4.550 0.442
H 0.316 3.005 1.141
H 0.240 2.243 -1.462
H 0.566 3.943 -1.712
H 2.538 3.712 -0.133
H 2.537 1.943 -2.623
H 3.978 2.569 -1.824
H 2.834 3.681 -2.589
H 3.273 2.644 1.764
H 3.554 0.618 3.144
H 2.755 -1.573 2.311
H 1.666 -1.714 0.087
H 1.386 0.303 -1.280
H -1.235 1.378 2.338
H -1.107 -1.055 2.415
H -0.879 -4.619 2.134
H -1.626 -3.130 2.731
H 0.106 -3.161 2.318
H -3.509 -3.408 1.147
H -3.487 -3.271 -0.619
H -3.930 -5.567 0.258
H -2.590 -5.523 -0.662

Frequencies (harmonic, cm-1): 16, 27, 36, 41, 53, 62, 72, 76, 94, 119, 135, 137, 161, 184, 195, 207, 217, 221, 237, 246, 256, 272, 276, 286, 300, 313, 334, 363, 399, 412, 423, 449, 462, 470, 490, 556, 561, 597, 627, 639, 682, 698, 711, 726, 729, 742, 752, 777, 800, 810, 842, 857, 867, 872, 882, 897, 915, 924, 939, 962, 973, 977, 980, 986, 993, 1004, 1014, 1022, 1048, 1057, 1061, 1070, 1073, 1091, 1116, 1118, 1132, 1144, 1168, 1172, 1184, 1200, 1210, 1229, 1239, 1279, 1282, 1296, 1302, 1312, 1317, 1328, 1345, 1349, 1358, 1359, 1362, 1389, 1402, 1412, 1419, 1468, 1472, 1480, 1484, 1487, 1490, 1492, 1494, 1498, 1502, 1502, 1505, 1532, 1589, 1629, 1636, 1651, 1652, 3017, 3018, 3027, 3027, 3030, 3031, 3035, 3037, 3062, 3075, 3080, 3085, 3105, 3115, 3116, 3132, 3132, 3140, 3163, 3165, 3166, 3169, 3180, 3186, 3200, 3203, 3496, 3584
Zero-point energy: 273.8 kcal/mol
Entropy at 298.15 K (vibrations below 60 cm^-1 counted as 60): 703.0 J/(mol K)
Rotational constants (GHz): 0.345, 0.157, 0.140

### O=Cc1cc2cccc(C3CC3)c2[nH]1, C12H11NO

25
C12H11NO
O -2.290 -3.336 -1.499
C -2.636 -2.813 -0.457
C -1.887 -1.744 0.176
C -2.150 -1.048 1.335
C -1.104 -0.092 1.487
C -0.814 0.899 2.441
C 0.312 1.674 2.259
C 1.163 1.483 1.149
C 0.917 0.517 0.191
C 1.799 0.272 -0.979
C 2.369 1.423 -1.754
C 1.289 0.576 -2.367
C -0.234 -0.261 0.385
N -0.730 -1.270 -0.391
H -3.551 -3.126 0.069
H -2.993 -1.209 1.985
H -1.460 1.051 3.293
H 0.555 2.444 2.978
H 2.039 2.109 1.042
H 2.433 -0.603 -0.898
H 2.094 2.417 -1.434
H 3.370 1.325 -2.142
H 1.560 -0.093 -3.170
H 0.302 1.010 -2.441
H -0.354 -1.608 -1.259

Frequencies (harmonic, cm-1): 45, 85, 106, 114, 179, 194, 242, 314, 334, 358, 403, 476, 506, 538, 566, 603, 620, 648, 676, 761, 776, 783, 806, 828, 834, 872, 905, 920, 938, 979, 1006, 1012, 1026, 1055, 1067, 1085, 1112, 1134, 1154, 1182, 1206, 1220, 1228, 1272, 1336, 1342, 1383, 1396, 1413, 1459, 1470, 1473, 1514, 1539, 1580, 1640, 1656, 1722, 2977, 3141, 3144, 3153, 3180, 3190, 3206, 3232, 3247, 3250, 3664
Zero-point energy: 126.5 kcal/mol
Entropy at 298.15 K (vibrations below 60 cm^-1 counted as 60): 443.2 J/(mol K)
Rotational constants (GHz): 1.017, 0.577, 0.377

### C[Si](C)(C)[C@@H]1CC[C@H](C#N)CC1, C10H19NSi

31
C10H19NSi
C 3.000 -0.795 -0.078
Si 1.373 -0.754 0.843
C 0.609 -2.459 0.845
C 1.672 -0.196 2.603
C 0.218 0.473 -0.003
C -1.117 0.629 0.737
C -2.020 1.660 0.068
C -2.265 1.323 -1.408
C -3.062 0.094 -1.521
N -3.669 -0.888 -1.595
C -0.934 1.158 -2.154
C -0.036 0.128 -1.476
H 3.455 0.196 -0.121
H 2.877 -1.151 -1.101
H 3.708 -1.462 0.419
H -0.348 -2.471 1.370
H 1.268 -3.172 1.342
H 0.436 -2.822 -0.169
H 2.398 -0.846 3.094
H 0.756 -0.221 3.194
H 2.065 0.822 2.635
H 0.731 1.446 0.029
H -0.950 0.921 1.775
H -1.637 -0.335 0.761
H -2.973 1.740 0.593
H -1.541 2.641 0.104
H -2.847 2.120 -1.873
H -1.123 0.885 -3.192
H -0.437 2.132 -2.154
H 0.906 0.060 -2.023
H -0.512 -0.855 -1.544

Frequencies (harmonic, cm-1): 22, 50, 112, 119, 139, 153, 158, 162, 186, 191, 201, 224, 257, 291, 320, 332, 416, 432, 444, 583, 620, 655, 675, 693, 698, 714, 761, 777, 799, 816, 852, 859, 861, 890, 915, 938, 950, 1024, 1053, 1081, 1101, 1102, 1178, 1194, 1196, 1267, 1288, 1288, 1296, 1314, 1315, 1333, 1356, 1367, 1382, 1391, 1401, 1459, 1460, 1462, 1471, 1472, 1478, 1484, 1491, 1496, 1502, 2286, 2966, 3019, 3023, 3026, 3027, 3028, 3035, 3036, 3065, 3074, 3076, 3089, 3091, 3107, 3108, 3109, 3111, 3112, 3113
Zero-point energy: 169.4 kcal/mol
Entropy at 298.15 K (vibrations below 60 cm^-1 counted as 60): 505.4 J/(mol K)
Rotational constants (GHz): 1.386, 0.463, 0.462

### C[Si](C)(C)[C@@H]1CC[C@@H](C#N)CC1, C10H19NSi

31
C10H19NSi
C 1.501 1.078 2.550
Si 1.547 -0.020 1.038
C 3.130 0.285 0.092
C 1.467 -1.814 1.563
C 0.079 0.392 -0.071
C -1.267 0.227 0.644
C -2.443 0.605 -0.250
C -2.421 -0.219 -1.542
C -3.544 0.149 -2.409
N -4.419 0.468 -3.094
C -1.090 -0.044 -2.281
C 0.078 -0.417 -1.374
H 2.378 0.909 3.177
H 1.493 2.133 2.271
H 0.618 0.886 3.161
H 3.230 -0.392 -0.757
H 4.000 0.138 0.734
H 3.170 1.307 -0.290
H 0.558 -2.026 2.128
H 2.316 -2.066 2.200
H 1.491 -2.485 0.703
H 0.186 1.453 -0.338
H -1.384 -0.816 0.961
H -1.298 0.834 1.551
H -3.391 0.454 0.268
H -2.382 1.664 -0.513
H -2.544 -1.276 -1.286
H -0.999 0.999 -2.591
H -1.089 -0.652 -3.186
H 1.013 -0.270 -1.918
H 0.017 -1.485 -1.138

Frequencies (harmonic, cm-1): 30, 52, 92, 129, 144, 158, 160, 164, 191, 194, 195, 229, 231, 291, 303, 328, 417, 440, 468, 534, 550, 627, 676, 693, 700, 714, 763, 773, 798, 818, 860, 860, 875, 908, 910, 953, 972, 1041, 1058, 1073, 1103, 1113, 1152, 1209, 1247, 1272, 1288, 1289, 1296, 1307, 1308, 1334, 1338, 1368, 1375, 1387, 1405, 1459, 1460, 1461, 1471, 1472, 1478, 1486, 1491, 1495, 1504, 2289, 2973, 3008, 3012, 3026, 3026, 3026, 3028, 3036, 3042, 3072, 3074, 3090, 3093, 3106, 3107, 3108, 3109, 3111, 3112
Zero-point energy: 169.2 kcal/mol
Entropy at 298.15 K (vibrations below 60 cm^-1 counted as 60): 507.9 J/(mol K)
Rotational constants (GHz): 1.841, 0.380, 0.356

### c1nncc2c1CC[C@H]1CCCC[C@@H]1CC2, C14H20N2

36
C14H20N2
C 2.635 -2.357 -0.538
N 3.125 -2.659 -1.734
N 3.208 -1.697 -2.655
C 2.803 -0.473 -2.339
C 2.270 -0.092 -1.103
C 2.180 -1.094 -0.150
C 1.569 -0.883 1.201
C 0.066 -1.188 1.193
C -0.736 -0.478 0.101
C -2.212 -0.891 0.202
C -2.932 -0.175 1.340
C -2.861 1.358 1.174
C -1.923 1.770 0.043
C -0.567 1.067 0.129
C 0.336 1.598 -0.988
C 1.843 1.329 -0.870
H 2.606 -3.184 0.162
H 2.915 0.259 -3.130
H 2.058 -1.533 1.928
H 1.737 0.143 1.528
H -0.069 -2.266 1.069
H -0.338 -0.930 2.175
H -0.367 -0.838 -0.864
H -2.270 -1.973 0.339
H -2.719 -0.674 -0.739
H -3.969 -0.508 1.383
H -2.482 -0.468 2.290
H -3.853 1.767 0.984
H -2.511 1.815 2.102
H -2.379 1.546 -0.925
H -1.771 2.850 0.067
H -0.124 1.353 1.092
H 0.214 2.684 -1.032
H -0.023 1.209 -1.945
H 2.354 1.954 -1.604
H 2.187 1.662 0.112

Frequencies (harmonic, cm-1): 30, 57, 108, 142, 148, 202, 209, 261, 290, 340, 358, 371, 397, 420, 446, 481, 502, 525, 539, 590, 619, 633, 744, 772, 778, 804, 832, 851, 863, 883, 907, 928, 940, 958, 961, 977, 992, 1007, 1037, 1042, 1062, 1076, 1092, 1111, 1133, 1134, 1163, 1167, 1196, 1202, 1213, 1236, 1242, 1268, 1273, 1282, 1287, 1316, 1320, 1334, 1344, 1357, 1360, 1368, 1370, 1376, 1388, 1388, 1402, 1405, 1408, 1484, 1486, 1488, 1492, 1492, 1496, 1511, 1513, 1521, 1614, 1618, 2984, 3014, 3021, 3024, 3026, 3035, 3036, 3040, 3051, 3052, 3061, 3068, 3071, 3077, 3077, 3083, 3098, 3100, 3164, 3167
Zero-point energy: 201.8 kcal/mol
Entropy at 298.15 K (vibrations below 60 cm^-1 counted as 60): 472.9 J/(mol K)
Rotational constants (GHz): 1.127, 0.347, 0.305